Electron affinities of radicals, calculated (isolated molecules, 298.15 K, machine-learned potential, ±0.5 kcal/mol):

radical: anion, electron affinity (kcal/mol)
- [CH2]S(=O)(=O)c1ccc(OC)nn1: [CH2-]S(=O)(=O)c1ccc(OC)nn1, 57.9
- [NH]Nc1ocnc1F: [NH-]Nc1ocnc1F, 19.0
- N[N]c1ocnc1F: N[N-]c1ocnc1F, 26.4